Electron affinities of radicals, computed (isolated molecules, 298.15 K, ±2 kJ/mol)

| radical | anion | electron affinity (kJ/mol) |
| --- | --- | --- |
| CC(C)(C)B[CH]C(=O)O | CC(C)(C)B[CH-]C(=O)O | 306.5 |
| CC(C)(C)BCC([O])=O | CC(C)(C)BCC(=O)[O-] | 346.2 |